**Heats of reaction, calculated (gas phase, 298.15 K, from a machine-learned potential, ±0.6 kcal/mol)**

reaction,type,heat of reaction (kcal/mol),ΔG (kcal/mol)
CC (ethane) + COC(OC)P(C)C → COC(C)(OC)P(C)C + C (methane),reverse of the exchange of groups with methane,-4.9,-3.4
CC (ethane) + COC(OC)S(C)(=O)=O → COC(C)(OC)S(C)(=O)=O + C (methane),reverse of the exchange of groups with methane,-6.1,-4.1
COC(C)(OC)S(=O)CCl + Cl (hydrogen chloride) → COC(C)(OC)S(C)=O + ClCl (chlorine),reverse of the chlorination of a saturated carbon,22.7,22.1
COC(C)(OCCl)SC + Cl (hydrogen chloride) → COC(C)(OC)SC + ClCl (chlorine),reverse of the chlorination of a saturated carbon,30.6,30.0